Computed bond dissociation enthalpies of COC(=O)C1CCCCC1S(=O)(=O)c1ccccc1C (gas phase, 298.15 K, machine-learned potential, ±0.7 kcal/mol)

bond,radicals formed,bond dissociation enthalpy (kcal/mol)
C-H,COC(=O)C1CCCCC1S(=O)(=O)c1cc[c]cc1C + [H] (hydrogen atom),112.8
C-H,COC(=O)C1CCCCC1S(=O)(=O)c1[c]cccc1C + [H] (hydrogen atom),112.5
C-H,COC(=O)C1CCCCC1S(=O)(=O)c1c[c]ccc1C + [H] (hydrogen atom),112.0
C-H,COC(=O)C1CCCCC1S(=O)(=O)c1ccc[c]c1C + [H] (hydrogen atom),110.9
C-C,COC(=O)C1CCCCC1S(=O)(=O)c1[c]cccc1 + [CH3] (methyl radical),102.9
C-O,C[O] (methoxy radical) + Cc1ccccc1S(=O)(=O)C1CCCCC1[C]=O,100.1
C-H,[CH2]OC(=O)C1CCCCC1S(=O)(=O)c1ccccc1C + [H] (hydrogen atom),99.5
C-H,COC(=O)C1C[CH]CCC1S(=O)(=O)c1ccccc1C + [H] (hydrogen atom),99.0
C-H,COC(=O)C1CC[CH]CC1S(=O)(=O)c1ccccc1C + [H] (hydrogen atom),98.4
C-H,COC(=O)C1[CH]CCCC1S(=O)(=O)c1ccccc1C + [H] (hydrogen atom),97.8
C-H,COC(=O)C1CCC[CH]C1S(=O)(=O)c1ccccc1C + [H] (hydrogen atom),97.2
C-H,COC(=O)C1CCCC[C]1S(=O)(=O)c1ccccc1C + [H] (hydrogen atom),95.6
C-C,CO[C]=O + Cc1ccccc1S(=O)(=O)C1[CH]CCCC1,91.1
C-H,[CH2]c1ccccc1S(=O)(=O)C1CCCCC1C(=O)OC + [H] (hydrogen atom),89.3
C-H,COC(=O)[C]1CCCCC1S(=O)(=O)c1ccccc1C + [H] (hydrogen atom),88.3
C-O,[CH3] (methyl radical) + Cc1ccccc1S(=O)(=O)C1CCCCC1C([O])=O,87.6
C-S,COC(=O)C1CCCCC1[S](=O)=O + Cc1[c]cccc1,79.8
C-S,COC(=O)C1[CH]CCCC1 + Cc1ccccc1[S](=O)=O,71.2